Computed conformers (gas phase, atoms numbered as in the SMILES, hydrogens last, from a machine-learned potential, ±0.004 eV):

**CN(C)C(C)(C)CCc1ccccc1**

conformer	shape	energy above the lowest (eV)
1	C1-N2-C4-C5 179°; N2-C4-C7-C8 53°; C4-C7-C8-C9 -176°; C7-C8-C9-C10 -90°	0.000
2	C1-N2-C4-C5 -70°; N2-C4-C7-C8 -43°; C4-C7-C8-C9 -67°; C7-C8-C9-C10 -65°	0.041
3	C1-N2-C4-C5 -175°; N2-C4-C7-C8 52°; C4-C7-C8-C9 -90°; C7-C8-C9-C10 -69°	0.048
4	C1-N2-C4-C5 49°; N2-C4-C7-C8 171°; C4-C7-C8-C9 177°; C7-C8-C9-C10 87°	0.059

**NC[C@H]1N[C@@H](CCO)C[C@H]1C=O**

conformer	shape	energy above the lowest (eV)
1	H13-N1-C2-C3 173°; N1-C2-C3-N4 -173°; N4-C5-C6-C7 -64°; C5-C6-C7-O8 65°; C6-C7-O8-H24 -48°; hydrogen bond O8-H···N4 2.02 Å	0.000
2	H13-N1-C2-C3 -77°; N1-C2-C3-N4 -50°; N4-C5-C6-C7 -67°; C5-C6-C7-O8 64°; C6-C7-O8-H24 -46°; hydrogen bond N1-H···O12 2.20 Å; hydrogen bond N4-H···N1 2.18 Å; hydrogen bond O8-H···N4 2.02 Å	0.004
3	H13-N1-C2-C3 77°; N1-C2-C3-N4 66°; N4-C5-C6-C7 55°; C5-C6-C7-O8 -66°; C6-C7-O8-H24 45°; hydrogen bond O8-H···N4 1.96 Å	0.044
4	H13-N1-C2-C3 55°; N1-C2-C3-N4 -56°; N4-C5-C6-C7 54°; C5-C6-C7-O8 75°; C6-C7-O8-H24 -89°; hydrogen bond O8-H···O12 1.90 Å	0.066
5	H13-N1-C2-C3 54°; N1-C2-C3-N4 56°; N4-C5-C6-C7 -56°; C5-C6-C7-O8 68°; C6-C7-O8-H24 -45°; hydrogen bond O8-H···N4 1.92 Å	0.086

**O=C(N[C@H]1c2cc3ncncc3cc2C[C@H]1F)[C@H]1CCS[C@H](F)C1**

conformer	shape	energy above the lowest (eV)
1	O1-C2-N3-C4 6°; C2-N3-C4-C5 90°; O1-C2-C18-C19 -84°	0.000
2	O1-C2-N3-C4 2°; C2-N3-C4-C5 116°; O1-C2-C18-C19 -80°; C2 on C18 axial; F23 on C22 equatorial	0.024
3	O1-C2-N3-C4 -10°; C2-N3-C4-C5 160°; O1-C2-C18-C19 -38°	0.029
4	O1-C2-N3-C4 9°; C2-N3-C4-C5 104°; O1-C2-C18-C19 -136°	0.071
5	O1-C2-N3-C4 -12°; C2-N3-C4-C5 144°; O1-C2-C18-C19 26°	0.100